# Bond dissociation enthalpy by substituent (computed, gas phase, 298.15 K, ±0.02 eV)

substituent: molecule, product, bond dissociation enthalpy (eV)
- benzyl: FCNc1cccc(Cc2ccccc2)c1, FC[N]c1cccc(Cc2ccccc2)c1 + [H], 3.987
- hydroxy: Oc1cccc(NCF)c1, Oc1cccc([N]CF)c1 + [H], 3.991
- bromo: FCNc1cccc(Br)c1, FC[N]c1cccc(Br)c1 + [H], 4.020
- formyl: O=Cc1cccc(NCF)c1, O=Cc1cccc([N]CF)c1 + [H], 4.039
- trifluoromethyl: FCNc1cccc(C(F)(F)F)c1, FC[N]c1cccc(C(F)(F)F)c1 + [H], 4.047